Conformers, calculated (gas phase, atoms numbered as in the SMILES, hydrogens last, from a machine-learned potential, ±0.4 kJ/mol)

CS(=O)(=O)[C@H]1CN(Br)CCO1

conformer: shape, ΔE (kJ/mol)
1: C1-S2-C5-C6 -174°; S2 on C5 equatorial; Br8 on N7 axial, 0.00
2: C1-S2-C5-C6 -74°; S2 on C5 equatorial; Br8 on N7 axial, 4.65
3: C1-S2-C5-C6 178°, 14.99
4: C1-S2-C5-C6 179°, 15.87
5: C1-S2-C5-C6 73°; S2 on C5 equatorial; Br8 on N7 axial, 16.52

CS(=O)(=O)[C@]1(N)CC[C@@H](F)C[C@](Br)([N+](=O)[O-])C1

1: C1-S2-C5-N6 -178°; S2-C5-N6-H21 -59°; C11-C12-N14-O15 -155°, 0.00
2: C1-S2-C5-N6 -60°; S2-C5-N6-H21 72°; C11-C12-N14-O15 2°, 2.79
3: C1-S2-C5-N6 64°; S2-C5-N6-H21 -70°; C11-C12-N14-O15 -176°, 7.26
4: C1-S2-C5-N6 -57°; S2-C5-N6-H21 71°; C11-C12-N14-O15 18°, 9.05

C[C@](O)(c1ccc[nH]1)c1c(Br)ncnc1C/C=N\O

1: C1-C2-O3-H23 -84°; C1-C2-C4-C5 14°; C1-C2-C9-C10 87°; N14-C15-C16-C17 -33°; C15-C16-C17-N18 -178°, 0.00
2: C1-C2-O3-H23 54°; C1-C2-C4-C5 -5°; C1-C2-C9-C10 -80°; N14-C15-C16-C17 122°; C15-C16-C17-N18 -45°, 0.53
3: C1-C2-O3-H23 -152°; C1-C2-C4-C5 -106°; C1-C2-C9-C10 21°; N14-C15-C16-C17 -72°; C15-C16-C17-N18 -129°; hydrogen bond O3-H···O19 1.96 Å, 3.16
4: C1-C2-O3-H23 -176°; C1-C2-C4-C5 -94°; C1-C2-C9-C10 -173°; N14-C15-C16-C17 -96°; C15-C16-C17-N18 -155°, 4.44